A molecule relaxed and distorted, calculated positions (Å). Atoms in the order of the SMILES, hydrogens last

**C#C/C=C/C=C\SC**

Relaxed:
{"atoms": ["C", "C", "C", "C", "C", "C", "S", "C", "H", "H", "H", "H", "H", "H", "H", "H"],
 "positions": [[-3.06, 3.377, -0.546], [-2.422, 2.401, -0.867], [-1.695, 1.251, -1.275], [-0.742, 0.668, -0.52], [-0.03, -0.514, -0.942], [0.964, -1.102, -0.249], [1.638, -0.487, 1.237], [2.442, -1.985, 1.833], [-3.614, 4.234, -0.256], [-1.935, 0.837, -2.247], [-0.506, 1.09, 0.449], [-0.319, -0.959, -1.886], [1.437, -1.997, -0.635], [3.137, -2.363, 1.088], [1.709, -2.744, 2.086], [2.996, -1.707, 2.726]]}

4039 meV higher:
{"atoms": ["C", "C", "C", "C", "C", "C", "S", "C", "H", "H", "H", "H", "H", "H", "H", "H"],
 "positions": [[-3.069, 3.406, -0.595], [-2.377, 2.34, -1.021], [-1.86, 1.221, -1.288], [-0.631, 0.738, -0.586], [-0.108, -0.473, -1.031], [0.892, -1.162, -0.219], [1.638, -0.407, 1.205], [2.446, -1.967, 1.852], [-3.479, 4.184, -0.308], [-1.884, 0.758, -2.237], [-0.602, 1.232, 0.504], [-0.351, -0.909, -1.854], [1.316, -1.903, -0.71], [3.021, -2.385, 1.197], [1.68, -2.726, 2.017], [3.018, -1.682, 2.653]]}